Computed electron affinities of radicals (gas phase, 298.15 K, ±3 kJ/mol):

radical	anion	electron affinity (kJ/mol)
[CH2]C(=O)C1CC(Cc2ccccc2)CO1	[CH2-]C(=O)C1CC(Cc2ccccc2)CO1	203.4
CC(=O)[C]1CC(Cc2ccccc2)CO1	CC(=O)[C-]1CC(Cc2ccccc2)CO1	123.0
CS(=O)(=O)[CH]C(=O)c1cccc(C(N)=O)c1	CS(=O)(=O)[CH-]C(=O)c1cccc(C(N)=O)c1	340.1
CS(=O)(=O)CC(=O)c1cccc(C([NH])=O)c1	CS(=O)(=O)CC(=O)c1cccc(C([NH-])=O)c1	335.2